## Computed geometry (isolated molecules, Å, at the energy minimum)

47
C15H23N5O2S2
H 0.68 -0.00 -3.45
C -0.88 2.13 1.04
H -0.33 0.08 1.39
N -4.55 -2.16 0.97
C 0.52 -0.06 -1.28
H 1.66 -1.31 0.02
C -1.84 0.59 2.83
C 0.47 -0.74 -2.67
C 1.60 -1.77 -2.64
H -0.32 -0.38 -0.66
H 2.95 1.22 -0.50
H 3.37 -0.91 1.45
C -3.12 -0.22 0.75
C 3.85 -1.89 -1.35
H -2.31 1.50 3.20
H -2.89 0.68 -1.05
C -0.62 0.95 1.97
C -2.26 2.05 0.40
H 4.29 0.60 1.36
H -2.33 2.75 -0.43
H -3.30 -1.44 3.86
N -2.56 0.71 -0.10
O -0.91 1.94 -2.12
H 1.13 2.20 0.51
N -4.30 -2.22 2.28
C -3.48 -1.32 2.80
H 1.28 -2.68 -2.12
C 2.68 -1.06 -1.84
H 3.50 -2.73 -0.75
O 1.55 2.21 -1.97
H -4.24 -1.21 -0.81
H -0.51 -1.16 -2.87
C -3.99 -1.20 0.25
C 1.88 -0.49 -0.67
H -1.50 0.05 3.72
C 3.74 -0.13 0.78
N 2.61 0.50 0.13
S 0.32 1.70 -1.43
C -2.83 -0.29 2.11
H 4.45 -2.27 -2.17
H 1.93 -2.06 -3.64
H 3.06 -0.22 -2.43
S 4.98 -0.87 -0.35
H -3.00 2.33 1.15
N 0.22 2.32 0.07
H -0.89 3.05 1.64
H 0.23 1.19 2.61
SMILES: O=S(=O)(N[C@@H]1CCc2cnncc2NC1)[C@H]1CC[C@@H]2CSCN[C@H]21

28
C11H13NO3
H -0.59 3.36 1.55
N 0.05 1.47 2.30
O 0.73 -0.89 0.56
H 0.22 -2.48 -4.39
C -0.25 2.88 2.47
C 0.33 -2.14 -3.37
H -0.87 -0.41 2.28
H 1.29 0.60 -1.60
H -1.91 0.95 2.70
C -1.10 0.63 2.04
H 2.02 1.91 1.83
H -0.36 -3.98 -2.50
C -1.60 0.70 0.62
C 1.58 0.16 0.85
C 0.64 -1.26 -0.76
C 1.24 1.19 1.63
H -1.02 2.99 3.23
H 0.65 3.39 2.83
C 0.01 -2.98 -2.31
H 2.58 0.08 0.46
H -2.73 -0.21 -0.56
C 0.80 -0.86 -3.12
O -1.29 1.52 -0.20
H 1.05 -0.20 -3.94
H -0.08 -3.18 -0.16
C 0.96 -0.41 -1.81
O -2.47 -0.30 0.36
C 0.16 -2.54 -1.00
SMILES: CN(/C=C\Oc1ccccc1)CC(=O)O

31
C13H8N6O3S
C 2.10 2.82 -1.33
C -0.69 2.34 1.07
C 0.23 2.07 0.03
N -0.42 -3.30 3.33
H -2.35 1.61 2.21
C 2.09 1.56 -2.02
N -2.11 -1.90 2.40
H -0.87 -1.06 -0.78
N -0.36 -2.91 1.13
C -1.63 1.41 1.43
N 0.57 -3.93 2.89
C 1.15 0.57 -1.69
C 0.19 0.84 -0.64
N 3.09 0.28 -3.66
S -2.86 -1.02 1.20
O -3.93 -0.39 1.89
C 1.24 -0.62 -2.41
N 3.03 1.40 -2.99
H 0.58 -1.46 -2.23
C 2.22 -0.71 -3.37
C -0.79 -0.10 -0.27
O 0.66 -3.74 1.54
C -0.99 -2.67 2.24
H -2.37 -1.67 3.35
H 1.22 4.00 0.19
H 2.84 3.54 -1.63
C 1.21 3.06 -0.34
O -3.05 -1.90 0.10
H -0.65 3.30 1.57
C -1.67 0.19 0.75
H 2.35 -1.61 -3.96
SMILES: O=S(=O)(Nc1nnon1)c1ccc2ccc3nnccc3c2c1

25
C9H9N3O3S
H -5.49 -1.06 -2.15
C 4.06 -0.36 0.85
H -4.63 -1.28 -0.65
C -2.45 -0.22 -1.19
O -3.52 0.13 -3.25
S 3.11 1.10 1.11
H 5.09 -0.08 1.03
C -3.60 -0.33 -2.12
H 1.27 -0.18 2.84
C -0.43 0.33 -0.56
N -2.40 -0.66 0.04
H -1.19 0.77 -2.53
C 0.77 -0.08 1.89
C 1.45 0.57 0.84
C -0.53 -0.53 1.72
O 3.24 1.47 2.49
H 3.74 -1.12 1.55
H 1.43 1.31 -1.18
H 3.93 -0.69 -0.18
O 3.44 2.03 0.07
H -1.07 -1.01 2.52
N -1.30 0.38 -1.61
C 0.88 0.79 -0.40
C -1.13 -0.32 0.47
N -4.67 -0.94 -1.59
SMILES: CS(=O)(=O)c1ccc2nc(C(N)=O)[nH]c2c1

21
C6H12O2S
H 1.76 -0.23 -1.31
H -2.74 -2.26 2.17
H 1.57 1.30 -0.44
H -0.89 1.18 -0.74
O 1.08 1.35 -2.44
H 0.21 -2.11 1.21
C 2.37 1.75 -2.86
C -0.29 0.28 -0.84
H 3.03 0.88 -2.98
H 2.26 2.25 -3.82
H -2.61 -2.31 3.94
O 0.28 -1.69 0.33
C 1.13 0.66 -1.22
H -1.38 0.92 1.59
H -0.71 -0.32 -1.65
H 2.83 2.44 -2.15
C -0.91 -0.05 1.56
S -0.85 -1.02 3.03
C -2.54 -1.67 3.06
H -3.26 -0.86 3.15
C -0.34 -0.49 0.43
SMILES: COCC/C(O)=C/SC